Tautomeric equilibria, calculated (isolated molecules, 298.15 K, ±0.5 kcal/mol)

tautomer A	tautomer B	ΔH (A to B) (kcal/mol)	ΔG (A to B) (kcal/mol)	B at equilibrium (%)
CC=C(O)c1cccc(CN)c1	CCC(=O)c1cccc(CN)c1	-11.6	-11.1	>99
NC(C=CO)c1ccc(F)cc1	NC(CC=O)c1ccc(F)cc1	-10.1	-10.0	>99